## Conformers (calculated, gas phase, atoms numbered as in the SMILES, hydrogens last, machine-learned potential, ±0.4 kJ/mol)

### CC(=O)Nc1c(/C=C(/F)C(C)(C)CCCO)nsc1Br

conformer  shape                                                                                                                            ΔE (kJ/mol)
1          C1-C2-N4-C5 175°; C2-N4-C5-C6 62°; C5-C6-C7-C8 -149°; C7-C8-C10-C11 161°; C8-C10-C13-C14 41°; hydrogen bond O16-H···O3 2.00 Å    0.00
2          C1-C2-N4-C5 175°; C2-N4-C5-C6 56°; C5-C6-C7-C8 96°; C7-C8-C10-C11 108°; C8-C10-C13-C14 66°                                       3.80
3          C1-C2-N4-C5 -177°; C2-N4-C5-C6 -111°; C5-C6-C7-C8 107°; C7-C8-C10-C11 109°; C8-C10-C13-C14 40°; hydrogen bond O16-H···O3 2.14 Å  4.96
4          C1-C2-N4-C5 -178°; C2-N4-C5-C6 -57°; C5-C6-C7-C8 -101°; C7-C8-C10-C11 10°; C8-C10-C13-C14 66°                                    5.49
5          C1-C2-N4-C5 -176°; C2-N4-C5-C6 113°; C5-C6-C7-C8 -109°; C7-C8-C10-C11 153°; C8-C10-C13-C14 -55°                                  12.81

### CC(=O)Nc1c(/C=C(\F)C(C)(C)CCCO)nsc1Br

conformer  shape                                                                                                                          ΔE (kJ/mol)
1          C1-C2-N4-C5 178°; C2-N4-C5-C6 64°; C5-C6-C7-C8 165°; C7-C8-C10-C11 108°; C8-C10-C13-C14 -70°; hydrogen bond O16-H···O3 1.92 Å  0.00
2          C1-C2-N4-C5 -18°; C2-N4-C5-C6 -87°; C5-C6-C7-C8 162°; C7-C8-C10-C11 129°; C8-C10-C13-C14 71°; hydrogen bond O16-H···O3 1.87 Å  1.63
3          C1-C2-N4-C5 177°; C2-N4-C5-C6 56°; C5-C6-C7-C8 34°; C7-C8-C10-C11 -121°; C8-C10-C13-C14 -61°; hydrogen bond O16-H···O3 2.04 Å  4.80
4          C1-C2-N4-C5 17°; C2-N4-C5-C6 75°; C5-C6-C7-C8 51°; C7-C8-C10-C11 -99°; C8-C10-C13-C14 -51°; hydrogen bond O16-H···O3 1.99 Å    13.49
5          C1-C2-N4-C5 -176°; C2-N4-C5-C6 52°; C5-C6-C7-C8 47°; C7-C8-C10-C11 -2°; C8-C10-C13-C14 59°                                     19.62

### N#CCCC(=C=O)c1ccccc1

conformer  shape                                                  ΔE (kJ/mol)
1          C2-C3-C4-C5 -177°; C3-C4-C5-C6 -111°; C4-C5-C8-C9 15°  0.00
2          C2-C3-C4-C5 65°; C3-C4-C5-C6 -110°; C4-C5-C8-C9 -165°  0.19
3          C2-C3-C4-C5 -179°; C3-C4-C5-C6 0°; C4-C5-C8-C9 2°      4.08

### CC(=O)N[C@@H](Sc1nc(Cl)nn1C(F)(F)F)C(C)C

conformer  shape                                                                                                                          ΔE (kJ/mol)
1          C1-C2-N4-C5 -176°; C2-N4-C5-S6 97°; N4-C5-S6-C7 64°; C5-S6-C7-N8 -17°; N11-N12-C13-F14 86°; hydrogen bond N4-H···N8 2.21 Å     0.00
2          C1-C2-N4-C5 -171°; C2-N4-C5-S6 92°; N4-C5-S6-C7 65°; C5-S6-C7-N8 -20°; N11-N12-C13-F14 90°; hydrogen bond N4-H···N8 2.22 Å     0.06
3          C1-C2-N4-C5 -169°; C2-N4-C5-S6 92°; N4-C5-S6-C7 -53°; C5-S6-C7-N8 85°; N11-N12-C13-F14 119°                                    5.36
4          C1-C2-N4-C5 -172°; C2-N4-C5-S6 106°; N4-C5-S6-C7 52°; C5-S6-C7-N8 -24°; N11-N12-C13-F14 91°; hydrogen bond N4-H···N8 2.07 Å    5.39
5          C1-C2-N4-C5 -174°; C2-N4-C5-S6 106°; N4-C5-S6-C7 47°; C5-S6-C7-N8 -10°; N11-N12-C13-F14 -171°; hydrogen bond N4-H···N8 2.07 Å  5.98

### N#C/C=N/C(=O)C[C@@H]1CO1

conformer  shape                                                  ΔE (kJ/mol)
1          C3-N4-C5-O6 77°; N4-C5-C7-C8 102°; C5-C7-C8-C9 41°     0.00
2          C3-N4-C5-O6 70°; N4-C5-C7-C8 42°; C5-C7-C8-C9 123°     3.32
3          C3-N4-C5-O6 -49°; N4-C5-C7-C8 -165°; C5-C7-C8-C9 149°  4.79
4          C3-N4-C5-O6 -62°; N4-C5-C7-C8 -133°; C5-C7-C8-C9 142°  5.72
5          C3-N4-C5-O6 -46°; N4-C5-C7-C8 178°; C5-C7-C8-C9 -94°   6.66

### N#C/C=N\C(=O)C[C@@H]1CO1

conformer  shape                                                 ΔE (kJ/mol)
1          C3-N4-C5-O6 64°; N4-C5-C7-C8 93°; C5-C7-C8-C9 33°     0.00
2          C3-N4-C5-O6 -81°; N4-C5-C7-C8 -76°; C5-C7-C8-C9 146°  1.05
3          C3-N4-C5-O6 87°; N4-C5-C7-C8 177°; C5-C7-C8-C9 -91°   2.90
4          C3-N4-C5-O6 -83°; N4-C5-C7-C8 177°; C5-C7-C8-C9 -96°  4.08